## Geometry, calculated (isolated molecules, Å, at the energy minimum)

### CC(=O)N(c1nn[nH]n1)C(F)(F)F, C4H4F3N5O

17
C4H4F3N5O
H -0.889 1.750 1.123
N 1.594 0.537 -0.898
N 1.409 -0.161 1.214
F -1.137 -2.149 -1.759
C -0.593 -1.974 -0.566
C -1.593 0.227 -0.207
O -2.679 -0.237 -0.436
C 0.829 -0.088 0.024
F -1.340 -2.613 0.323
F 0.612 -2.541 -0.574
H 3.272 0.561 1.653
H -0.658 2.119 -0.586
N 2.696 0.870 -0.282
H -2.292 2.183 0.120
C -1.338 1.667 0.135
N -0.446 -0.590 -0.243
N 2.553 0.439 0.959

Rotational constants (GHz): 1.268, 0.708, 0.546

### CS(=O)(=O)C(O)(O)CCC#N, C5H9NO4S

20
C5H9NO4S
O 1.232 -0.742 -1.120
H -1.063 -1.613 -0.465
C 1.079 -1.561 1.523
H -2.227 1.452 -1.366
N -0.717 -3.394 1.007
C 0.576 -0.186 1.073
H -1.807 2.000 0.290
H -1.614 3.118 -1.088
H 1.300 -1.541 2.589
H -0.297 0.110 1.653
H 1.123 -0.484 -2.047
C 0.209 -0.151 -0.403
O 0.333 1.473 -2.439
S 0.098 1.589 -1.025
O 0.946 2.418 -0.220
H 1.992 -1.815 0.989
C 0.096 -2.615 1.270
O -1.049 -0.676 -0.700
C -1.575 2.078 -0.769
H 1.366 0.541 1.248

Rotational constants (GHz): 2.005, 0.626, 0.601